**Calculated electron affinities of radicals (isolated molecules, 298.15 K, ±2 kJ/mol)**

{"radical": "C=C(COC=C[CH]C#N)C(F)(F)F", "anion": "C=C(COC=C[CH-]C#N)C(F)(F)F", "electron_affinity_kj_per_mol": 157}
{"radical": "C=CC=CC(=O)[C](C)C", "anion": "C=CC=CC(=O)[C-](C)C", "electron_affinity_kj_per_mol": 169}
{"radical": "CC(=O)N[CH]C(=O)C=[N+]=[N-]", "anion": "CC(=O)N[CH-]C(=O)C=[N+]=[N-]", "electron_affinity_kj_per_mol": 188}
{"radical": "[CH2]C(=O)NCC(=O)C=[N+]=[N-]", "anion": "[CH2-]C(=O)NCC(=O)C=[N+]=[N-]", "electron_affinity_kj_per_mol": 200}
{"radical": "[CH2]C(=O)NCC=C=CB(O)O", "anion": "[CH2-]C(=O)NCC=C=CB(O)O", "electron_affinity_kj_per_mol": 221}
{"radical": "[CH2]C(=O)NC(=O)CC=O", "anion": "[CH2-]C(=O)NC(=O)CC=O", "electron_affinity_kj_per_mol": 250}
{"radical": "NCC([O])C(O)C1CC1", "anion": "NCC([O-])C(O)C1CC1", "electron_affinity_kj_per_mol": 255}
{"radical": "NCC(O)C([O])C1CC1", "anion": "NCC(O)C([O-])C1CC1", "electron_affinity_kj_per_mol": 259}
{"radical": "C=CC=C(Oc1ccccc1)C(=O)[S]", "anion": "C=CC=C(Oc1ccccc1)C(=O)[S-]", "electron_affinity_kj_per_mol": 304}
{"radical": "CC(=O)[N]CC(=O)C=[N+]=[N-]", "anion": "CC(=O)[N-]CC(=O)C=[N+]=[N-]", "electron_affinity_kj_per_mol": 316}
{"radical": "CC(=O)[N]CC=C=CB(O)O", "anion": "CC(=O)[N-]CC=C=CB(O)O", "electron_affinity_kj_per_mol": 323}
{"radical": "CC(=O)NC(=O)[CH]C=O", "anion": "CC(=O)NC(=O)[CH-]C=O", "electron_affinity_kj_per_mol": 328}
{"radical": "CC(=O)[N]C(=O)CC=O", "anion": "CC(=O)[N-]C(=O)CC=O", "electron_affinity_kj_per_mol": 374}
{"radical": "CC(=O)NCC=C=CB([O])O", "anion": "CC(=O)NCC=C=CB([O-])O", "electron_affinity_kj_per_mol": 383}